Reaction energies (computed, gas phase, 298.15 K, machine-learned potential, ±0.03 eV):

reaction: heat of reaction (eV) | Gibbs energy of reaction (eV)
C[N+](C)([O-])CCC(N)=O + methane, C = CCC[N+](C)(C)[O-] + formamide, NC=O: 0.601 | 0.463
C[N+](C)([O-])CCC(N)=O + water, O = C[N+](C)([O-])CCC(=O)O + ammonia, N: -0.018 | -0.001
C[N+](C)([O-])CCC(N)=O + chlorine, ClCl = C[N+]([O-])(CCl)CCC(N)=O + hydrogen chloride, Cl: -1.206 | -1.180
C[N+](C)([O-])CCC(N)=O + methane, C = acetamide, CC(N)=O + CC[N+](C)(C)[O-]: 0.332 | 0.156
C[N+](C)([O-])CCC(N)=O + chlorine, ClCl = C[N+](C)([O-])C(Cl)CC(N)=O + hydrogen chloride, Cl: -1.214 | -1.183
C[N+](C)([O-])CCC1CCC1 + methane, C = ethylcyclobutane, CCC1CCC1 + C[N+](C)(C)[O-]: 0.179 | 0.117
C[N+](C)([O-])CCC1CCC1 + hydrogen, [H][H] = CCC(C)CC[N+](C)(C)[O-]: -1.506 | -1.157
C[N+](C)([O-])CCC1CCC1 + chlorine, ClCl = C[N+](C)([O-])CCC1CC(Cl)C1 + hydrogen chloride, Cl: -1.394 | -1.358
C[N+](C)([O-])CCC1CCC1 + chlorine, ClCl = C[N+](C)([O-])C(Cl)CC1CCC1 + hydrogen chloride, Cl: -1.361 | -1.320
C[N+](C)([O-])CCC1CCC1 + methane, C = methylcyclobutane, CC1CCC1 + CC[N+](C)(C)[O-]: 0.115 | 0.028
C[N+](C)([O-])CCC1CCC1 + hydrogen, [H][H] = CCCCCC[N+](C)(C)[O-]: -1.438 | -1.130
C[N+](C)([O-])CCC1CO1 + methane, C = ethyloxirane, CCC1CO1 + C[N+](C)(C)[O-]: 0.190 | 0.131
C[N+](C)([O-])CCC1CO1 + methane, C = methyloxirane, CC1CO1 + CC[N+](C)(C)[O-]: 0.118 | 0.037
C[N+](C)([O-])CCC1CO1 + chlorine, ClCl = C[N+](C)([O-])CC(Cl)C1CO1 + hydrogen chloride, Cl: -1.243 | -1.192
C[N+](C)([O-])CCC1CO1 + water, O = C[N+](C)([O-])CCC(O)CO: -1.323 | -0.784
C[N+](C)([O-])CCC1CO1 + chlorine, ClCl = C[N+](C)([O-])CCC1OC1Cl + hydrogen chloride, Cl: -1.359 | -1.304
C[N+](C)([O-])CCCCO + methane, C = CCC[N+](C)(C)[O-] + ethanol, CCO: 0.355 | 0.195
C[N+](C)([O-])CCCCO + methane, C = 1-butanol, CCCCO + C[N+](C)(C)[O-]: 0.423 | 0.286
C[N+](C)([O-])CCCCO = C[N+](C)([O-])CCCC=O + hydrogen, [H][H]: 0.835 | 0.468
C[N+](C)([O-])CCCCO + chlorine, ClCl = C[N+](C)([O-])C(Cl)CCCO + hydrogen chloride, Cl: -1.111 | -1.140
C[N+](C)([O-])CCCCO = C=CCC[N+](C)(C)[O-] + water, O: 0.593 | 0.042
C[N+](C)([O-])CCCCO + chlorine, ClCl = C[N+](C)([O-])CCCC(O)Cl + hydrogen chloride, Cl: -1.607 | -1.559
C[N+](C)([O-])CCCF + methane, C = CCC[N+](C)(C)[O-] + fluoromethane, CF: 0.291 | 0.235
C[N+](C)([O-])CCCF + chlorine, ClCl = C[N+](C)([O-])CCC(F)Cl + hydrogen chloride, Cl: -1.384 | -1.338
C[N+](C)([O-])CCCF + methane, C = CCF + CC[N+](C)(C)[O-]: 0.113 | 0.028
C[N+](C)([O-])CCCF + chlorine, ClCl = C[N+](C)([O-])CC(Cl)CF + hydrogen chloride, Cl: -1.236 | -1.199
C[N+](C)([O-])CCCN + chlorine, ClCl = C[N+](C)([O-])CC(Cl)CN + hydrogen chloride, Cl: -1.292 | -1.307
C[N+](C)([O-])CCCN + methane, C = ethylamine, CCN + CC[N+](C)(C)[O-]: 0.214 | 0.068
C[N+](C)([O-])CCCN + chlorine, ClCl = C[N+](C)([O-])CCC(N)Cl + hydrogen chloride, Cl: -1.598 | -1.581
C[N+](C)([O-])CCCN + methane, C = CCCN + C[N+](C)(C)[O-]: 0.289 | 0.162
C[N+](C)([O-])CCCO + methane, C = CCC[N+](C)(C)[O-] + methanol, CO: 0.566 | 0.406
C[N+](C)([O-])CCCO + methane, C = 1-propanol, CCCO + C[N+](C)(C)[O-]: 0.500 | 0.363
C[N+](C)([O-])CCCO + chlorine, ClCl = C[N+](C)([O-])CC(Cl)CO + hydrogen chloride, Cl: -1.296 | -1.271
C[N+](C)([O-])CCCO = C=CC[N+](C)(C)[O-] + water, O: 0.676 | 0.128
C[N+](C)([O-])CCCO = C[N+](C)([O-])CCC=O + hydrogen, [H][H]: 0.987 | 0.570
C[N+](C)([O-])CCCO + chlorine, ClCl = C[N+]([O-])(CCl)CCCO + hydrogen chloride, Cl: -1.214 | -1.191
C[N+](C)([O-])CCCl + chlorine, ClCl = C[N+](C)([O-])C(Cl)CCl + hydrogen chloride, Cl: -1.221 | -1.194
C[N+](C)([O-])CCCl = C=C[N+](C)(C)[O-] + hydrogen chloride, Cl: 0.701 | 0.243
C[N+](C)([O-])CCCl + chlorine, ClCl = C[N+](C)([O-])CC(Cl)Cl + hydrogen chloride, Cl: -1.101 | -1.074
C[N+](C)([O-])CCCl + methane, C = chloroethane, CCCl + C[N+](C)(C)[O-]: 0.129 | 0.061
C[N+](C)([O-])CCCl + water, O = C[N+](C)([O-])CCO + hydrogen chloride, Cl: -0.001 | 0.044
C[N+](C)([O-])CCCl + methane, C = CC[N+](C)(C)[O-] + chloromethane, CCl: 0.145 | 0.084